# Computed effects of one substituent (gas phase, 298.15 K, ±0.5 kcal/mol)

## Hydrolysis of the C(=O)-O bond with O

| substituent | molecule | product | reaction enthalpy (kcal/mol) |
| --- | --- | --- | --- |
| nitro | O=COCC[N+](=O)[O-] | O=CO + O=[N+]([O-])CCO | 1.6 |
| methylsulfonyl | CS(=O)(=O)CCOC=O | CS(=O)(=O)CCO + O=CO | 1.8 |
| chloro | O=COCCCl | O=CO + OCCCl | 2.0 |
| methoxy | COCCOC=O | COCCO + O=CO | 2.1 |
| aminomethyl | NCCCOC=O | NCCCO + O=CO | 2.1 |
| mercapto | O=COCCS | O=CO + OCCS | 2.8 |
| methylthio | CSCCOC=O | CSCCO + O=CO | 2.9 |
| 2-furyl | O=COCCc1ccco1 | O=CO + OCCc1ccco1 | 3.3 |
| hydroxy | O=COCCO | O=CO + OCCO | 3.5 |
| 4-aminophenyl | Nc1ccc(CCOC=O)cc1 | Nc1ccc(CCO)cc1 + O=CO | 3.8 |
| 4-chlorophenyl | O=COCCc1ccc(Cl)cc1 | O=CO + OCCc1ccc(Cl)cc1 | 3.8 |
| 4-nitrophenyl | O=COCCc1ccc([N+](=O)[O-])cc1 | O=CO + O=[N+]([O-])c1ccc(CCO)cc1 | 3.8 |
| carboxymethyl | O=COCCCC(=O)O | O=C(O)CCCO + O=CO | 3.8 |
| chloromethyl | O=COCCCCl | O=CO + OCCCCl | 4.0 |
| dimethylphosphino | CP(C)CCOC=O | CP(C)CCO + O=CO | 4.0 |
| propargyl | C#CCCCOC=O | C#CCCCO + O=CO | 4.4 |
| allyl | C=CCCCOC=O | C=CCCCO + O=CO | 4.6 |
| methyl | CCCOC=O | CCCO + O=CO | 4.9 |
| tert-butyl | CC(C)(C)CCOC=O | CC(C)(C)CCO + O=CO | 5.1 |
| hydroxymethyl | O=COCCCO | O=CO + OCCCO | 5.8 |

## Proton affinity

| substituent | molecule | product | proton affinity (kcal/mol) |
| --- | --- | --- | --- |
| methylthio | CSCC(=O)CCCO | CSCC(=[OH+])CCCO | 209.1 |
| carboxy | O=C(O)CC(=O)CCCO | O=C(O)CC(=[OH+])CCCO | 212.7 |
| 4-(trifluoromethyl)phenyl | O=C(CCCO)Cc1ccc(C(F)(F)F)cc1 | OCCCC(=[OH+])Cc1ccc(C(F)(F)F)cc1 | 212.8 |
| H | CC(=O)CCCO | CC(=[OH+])CCCO | 214.1 |
| hydroxymethyl | O=C(CCO)CCCO | OCCCC(=[OH+])CCO | 215.5 |
| isopropenyl | C=C(C)CC(=O)CCCO | C=C(C)CC(=[OH+])CCCO | 216.3 |